Geometry and vibrations of O=C(Nc1ccccc1)[C@H]1O[C@@]2(/C=N/O)CC[C@H]2CCS1, C15H18N2O3S, calculated (isolated molecules, Å, at the energy minimum)

39
C15H18N2O3S
C -1.2806 -3.2085 2.3117
H 0.6685 4.1124 -2.2647
C -1.7288 -3.7625 3.5070
C 0.4345 1.6855 -1.0710
N -0.1922 -1.3125 1.1794
H 2.5989 -0.7733 -3.9445
C -1.5943 -3.0841 4.7119
H -1.9459 -3.5280 5.6319
C -1.0002 -1.8258 4.7209
O 0.7464 0.4658 -0.4472
C -0.3596 -1.6775 -0.1140
H -0.5382 -0.4223 -1.8107
C -0.5494 -1.2599 3.5384
H 2.6282 1.5745 -3.7806
H 0.8840 3.5126 0.1690
S 1.5635 -1.5381 -2.0170
C 0.9732 1.9393 -2.5183
H -0.0871 -0.2808 3.5454
H 0.8971 -0.3365 -3.9788
C -1.0203 2.0313 -0.9665
C 1.4073 3.3465 -2.0383
H 2.3831 3.6833 -2.3810
H 0.2110 1.9146 -3.2992
C 2.1573 1.0767 -2.9281
H -2.1878 -4.7409 3.4884
H 0.2205 -0.4010 1.2985
O -3.1176 1.7908 -0.3495
O -0.9225 -2.6763 -0.5161
C 1.7917 -0.3429 -3.3520
C 0.2543 -0.6875 -1.1100
H 2.2618 2.4562 -0.2208
H -0.8868 -1.2825 5.6483
H 2.8990 1.0403 -2.1276
C -0.6860 -1.9462 2.3292
H -1.3880 -3.7347 1.3784
H -3.6161 1.1197 0.1230
H -1.3715 2.9542 -1.4249
N -1.8211 1.2669 -0.3419
C 1.3138 2.8511 -0.5789

Harmonic vibrations (cm^-1): 16, 28, 45, 57, 77, 89, 111, 143, 165, 177, 186, 216, 247, 262, 270, 293, 329, 345, 357, 397, 414, 420, 426, 457, 470, 496, 518, 576, 609, 625, 627, 655, 693, 705, 708, 746, 768, 794, 829, 844, 849, 870, 877, 915, 922, 949, 952, 962, 977, 984, 988, 995, 1005, 1010, 1017, 1051, 1060, 1070, 1095, 1109, 1128, 1151, 1172, 1191, 1198, 1209, 1224, 1235, 1248, 1255, 1273, 1275, 1283, 1292, 1298, 1327, 1341, 1350, 1357, 1362, 1400, 1448, 1467, 1476, 1479, 1488, 1506, 1535, 1582, 1645, 1654, 1701, 1757, 3023, 3035, 3053, 3073, 3077, 3081, 3083, 3099, 3110, 3126, 3147, 3168, 3185, 3195, 3209, 3250, 3597, 3834
Zero-point energy: 198.0 kcal/mol
Entropy at 298.15 K (vibrations below 60 cm^-1 counted as 60): 592.6 J/(mol K)
Rotational constants (GHz): 0.489, 0.175, 0.151